Bond dissociation enthalpies, computed (isolated molecules, 298.15 K, ±0.5 kcal/mol)

**CCCC(O)CO**

| bond | radicals formed | bond dissociation enthalpy (kcal/mol) |
| --- | --- | --- |
| O-H | CCCC([O])CO + [H] | 105.8 |
| O-H | CCCC(O)C[O] + [H] | 105.5 |
| C-H | [CH2]CCC(O)CO + [H] | 101.3 |
| C-H | CC[CH]C(O)CO + [H] | 99.5 |
| C-H | C[CH]CC(O)CO + [H] | 98.0 |
| C-O | CCC[CH]CO + [OH] | 97.6 |
| C-O | [CH2]C(O)CCC + [OH] | 96.1 |
| C-H | CCCC(O)[CH]O + [H] | 94.5 |
| C-H | CCC[C](O)CO + [H] | 93.4 |
| C-C | [CH3] + [CH2]CC(O)CO | 88.9 |
| C-C | [CH2]C + [CH2]C(O)CO | 88.8 |
| C-C | [CH2]CC + O[CH]CO | 85.8 |
| C-C | CCC[CH]O + [CH2]O | 85.2 |

**CN(C)C(O)C(O)CF**

| bond | radicals formed | bond dissociation enthalpy (kcal/mol) |
| --- | --- | --- |
| C-F | [CH2]C(O)C(O)N(C)C + [F] | 113.7 |
| O-H | CN(C)C(O)C([O])CF + [H] | 108.6 |
| O-H | CN(C)C([O])C(O)CF + [H] | 106.3 |
| C-H | CN(C)C(O)C(O)[CH]F + [H] | 101.6 |
| C-O | CN(C)C(O)[CH]CF + [OH] | 98.6 |
| C-H | CN(C)[C](O)C(O)CF + [H] | 93.7 |
| C-H | [CH2]N(C)C(O)C(O)CF + [H] | 93.6 |
| C-O | CN(C)[CH]C(O)CF + [OH] | 93.5 |
| C-H | CN(C)C(O)[C](O)CF + [H] | 92.5 |
| C-C | CN(C)C(O)[CH]O + [CH2]F | 88.0 |
| C-C | CN(C)[CH]O + O[CH]CF | 83.2 |
| C-N | C[N]C + O[CH]C(O)CF | 80.3 |
| C-N | [CH3] + C[N]C(O)C(O)CF | 80.1 |